Computed geometry (isolated molecules, Å, at the energy minimum)

25
C8H13NO3
H -0.5383 1.8771 -1.9577
O 2.7436 -0.9819 -0.0549
H -3.3741 3.9283 1.7724
C -2.5825 3.1850 1.8155
O 2.3506 -3.1854 0.1163
H -2.7967 2.5182 2.6482
H -0.5939 2.6083 0.3393
C 2.0300 -1.9327 -0.2449
N -1.4260 2.2944 -0.1263
C -1.2801 1.4391 -1.2912
C -0.8801 0.0455 -0.9155
H -0.0477 -2.3666 -0.2559
H -1.5759 -0.4972 -0.2838
C 0.2660 -0.5154 -1.2950
C -2.6097 2.3801 0.5397
C 0.6804 -1.9000 -0.9195
H 0.9595 0.0481 -1.9093
H -1.6296 3.6800 1.9885
H 0.7518 -2.5446 -1.7991
H 3.7369 -4.3661 0.9764
H 4.4162 -2.9700 0.0940
H -2.2452 1.4383 -1.7944
C 3.6252 -3.3110 0.7565
O -3.6288 1.8516 0.1305
H 3.6485 -2.7230 1.6701

Structure: COC(=O)C/C=C/CNC(C)=O

25
C8H13NO3
H -0.1380 2.3914 3.3259
C 0.4847 1.7449 -3.0257
C 0.2424 -1.9942 -0.4873
H 1.0683 -2.4607 -1.0097
H 1.5597 1.8099 -3.1774
O 0.3594 -0.5393 -3.7161
H 1.4082 1.9944 2.5562
C -0.8306 -1.3862 -1.3476
H 0.1991 2.3585 -2.1744
H -0.5532 0.6640 -0.9500
H -0.8265 -1.7657 2.6774
N -0.5221 -0.0122 -1.6970
C -0.3623 0.1733 1.9237
C -0.7527 -1.2692 1.7136
C 0.2792 -1.9448 0.8469
H -1.7288 -1.2696 1.2344
H 1.1287 -2.3712 1.3653
H 1.1796 1.6810 4.3005
H -0.9190 -1.9362 -2.2806
O 0.2442 0.3629 3.0977
H -0.0005 2.1218 -3.9230
O -0.5412 1.0572 1.1183
H -1.7955 -1.4045 -0.8433
C 0.7020 1.7026 3.3284
C 0.1147 0.2919 -2.8561

Structure: COC(=O)C/C=C\CNC(C)=O

25
C10H12Cl2O
O 2.4054 -0.0607 0.2467
H -2.6203 -0.6693 1.4318
C 1.5260 0.6458 1.0919
H -4.1537 0.3525 -0.2212
C -0.0123 -1.3876 1.0839
C -2.2689 -0.4631 0.4302
H 0.4907 -0.7467 -1.4966
H 1.4685 -0.9105 2.5598
H -0.5553 -2.0408 1.7667
H 0.7287 -1.9939 0.5618
H 2.4576 1.3958 -1.2257
C -0.9556 -0.7783 0.0837
C -0.5261 -0.5050 -1.2155
C -2.6810 0.3744 -1.7756
H 2.0804 1.3191 1.7536
H 3.7836 0.2087 -1.2065
C 3.1314 0.8168 -0.5867
Cl -3.7574 1.0807 -2.9349
C -3.1362 0.1120 -0.4913
C -1.3796 0.0697 -2.1496
Cl -0.3089 0.5289 3.0232
C 0.7728 -0.3767 1.9166
H 0.8199 1.2442 0.5053
H -1.0463 0.2746 -3.1562
H 3.7367 1.5095 0.0044

Structure: COC[C@@H](Cl)Cc1ccc(Cl)cc1

19
C6H5BrClFN2O2S
S 0.0067 1.2369 2.2253
H 3.4568 -0.3209 -0.1245
C -1.2223 -0.3787 -1.2014
C 0.2214 0.6470 0.6158
H -3.2208 -0.3201 -0.8340
H -2.7500 -0.9308 -2.4049
C -0.9773 0.1771 0.1493
H 1.4158 0.9786 -1.1077
N -2.0522 0.2727 1.0127
C 2.4047 -0.5747 -0.0523
F -2.4465 1.0105 3.1314
Cl 2.5333 2.0272 0.6612
C -1.6471 0.7955 2.1097
O -0.3052 -0.6648 -1.9695
N -2.5150 -0.5221 -1.5195
H 1.1560 -1.2742 -1.3457
O 2.0680 -1.4468 -1.0351
C 1.5599 0.7142 -0.0612
Br 2.3136 -1.4265 1.7502

Structure: NC(=O)c1nc(F)sc1[C@@H](Cl)[C@H](O)Br

40
C13H20N4O3
H 1.7271 0.6728 0.1562
C -0.7257 -1.6932 -0.4228
C 2.1784 -0.3841 -1.6477
H 2.0412 0.5807 -3.5771
H 1.3258 -4.2201 -1.7206
H -1.9620 2.0804 -0.5384
H 3.2471 -0.4765 -1.4558
H 1.8801 -1.2920 -2.1720
C -0.0961 -0.2700 -0.5433
H 2.5922 1.6418 -2.2924
C -0.8409 1.9301 3.9557
H -0.5570 1.1362 4.6193
H -0.4939 -0.4956 -2.5225
C 1.8939 0.8361 -2.5274
H 1.5714 -3.2949 -0.2088
H 0.2584 -4.4404 -0.3035
C 0.8359 -3.7258 -0.8876
C -0.0867 -2.6663 -1.4154
C 0.4542 1.3201 -2.2920
N -0.7306 -2.2491 0.9205
C 1.4371 -0.2642 -0.3191
H -1.7581 -1.5948 -0.7639
H 0.4392 2.0948 -1.5223
N -0.4404 0.2587 -1.8487
H 0.0365 1.7656 -3.1933
N -0.7785 0.6194 0.4508
H -2.6691 1.3825 0.9245
O 0.5538 0.0793 2.2367
H -2.5860 0.4349 -0.5679
N -1.2031 3.0636 2.0292
O -0.3465 -2.5769 -2.6002
O -1.4839 3.8764 3.1146
H 0.0414 -1.8787 1.4640
C -0.8292 1.9132 2.5344
H -1.4475 3.7101 5.1611
C -0.3080 0.7777 1.7093
H -1.5662 -1.9535 1.4046
C -1.2646 3.1796 4.2442
H 1.7331 -1.0485 0.3734
C -2.0731 1.1705 0.0443

Structure: CC(=O)[C@@H](N)[C@@]1(N(C)C(=O)c2ccon2)CCCCN1